**Computed geometry (gas phase, Å, at the energy minimum)**

23
C7H13OPS
H -1.3386 0.4186 -0.9704
H -3.1004 -3.2455 3.6251
H 1.3809 3.5654 -1.4309
H -2.9329 -0.4766 0.8105
H 2.0995 -0.8020 -2.9074
C -0.8281 -0.1771 1.0606
H 3.2260 0.1786 -1.9467
C 2.0443 2.8105 -1.8491
H 2.9391 0.5573 -3.6562
C -2.0554 -0.5468 1.4425
H -2.0613 -3.2450 2.1674
H 2.8248 2.5791 -1.1228
P 1.0718 1.3185 -2.3082
O -0.9961 -1.2150 3.7500
H -3.7644 -2.6811 2.0683
C 2.4730 0.2059 -2.7358
C 0.7175 0.6914 -0.6441
H 1.5333 0.6001 0.0720
H -0.0251 -0.2673 1.7851
C -2.8723 -2.7419 2.6893
C -0.5193 0.3309 -0.2640
S -2.3238 -1.0803 3.1103
H 2.5075 3.2224 -2.7455
SMILES: CP(C)/C=C/C=C/[S@@](C)=O